# Deprotonation enthalpies (computed, gas phase, 298.15 K, machine-learned potential, ±2 kJ/mol)

## CCc1cc2ccc(NC(C)=O)cc2o1

| ion formed | atom | deprotonation enthalpy (kJ/mol) |
| --- | --- | --- |
| CCc1cc2ccc([N-]C(C)=O)cc2o1 | N | 1455.3 |
| [CH2-]C(=O)Nc1ccc2cc(CC)oc2c1 | C | 1537.3 |

## COC(=O)C(O)C(O)C[Si](C)(C)C

| ion formed | atom | deprotonation enthalpy (kJ/mol) |
| --- | --- | --- |
| COC(=O)C(O)C([O-])C[Si](C)(C)C | O | 1477.3 |
| COC(=O)C([O-])C(O)C[Si](C)(C)C | O | 1485.2 |
| COC(=O)[C-](O)C(O)C[Si](C)(C)C | C | 1513.1 |